Computed tautomeric equilibria (isolated molecules, 298.15 K, ±1.4 kJ/mol)

| tautomer A | tautomer B | ΔH (A to B) (kJ/mol) | ΔG (A to B) (kJ/mol) | B at equilibrium (%) |
| --- | --- | --- | --- | --- |
| CC(C)CCN=O | CC(C)CC=NO | -66.7 | -66.5 | >99 |
| CC(=O)n1cnnc1 | C=C(O)n1cnnc1 | 78.8 | 79.6 | <1 |
| O=[N+]([O-])CNCCl | [O-][N+](O)=CNCCl | 54.5 | 53.4 | <1 |
| COCCC(=O)O | COCC=C(O)O | 91.3 | 94.0 | <1 |
| Oc1nc(C2CC2)co1 | O=c1[nH]c(C2CC2)co1 | -42.6 | -43.5 | >99 |
| CC(=O)C=CS | C=C(O)C=CS | 53.3 | 53.5 | <1 |
| CC(=O)C=CS | CC(O)=CC=S | -0.7 | 2.6 | 26 |
| CC(=O)C=CS | CC(=O)CC=S | 26.8 | 22.5 | <1 |
| CC(=O)C=CS | C=C(O)CC=S | 73.4 | 72.1 | <1 |
| CC(=O)CCSC(C)=O | CC(=O)SCC=C(C)O | 27.8 | 33.1 | <1 |
| CC(=O)CCSC(C)=O | C=C(O)CCSC(C)=O | 46.8 | 53.1 | <1 |
| CC(=O)CCSC(C)=O | C=C(O)CCSC(=C)O | 141.5 | 149.9 | <1 |
| CC(=O)CCSC(C)=O | C=C(O)SCCC(C)=O | 76.4 | 83.0 | <1 |
| Oc1ccc(Br)o1 | O=C1CC=C(Br)O1 | -47.3 | -45.4 | >99 |
| CC(C)C1COC(=O)C1 | CC(C)C1C=C(O)OC1 | 102.4 | 101.6 | <1 |
| N=C(CCl)CCN | NCCC(N)=CCl | -0.3 | 0.0 | 50 |
| N=C(CCl)CCN | NCC=C(N)CCl | 0.4 | 1.4 | 36 |
| COc1coc(S)n1 | COc1coc(=S)[nH]1 | -3.0 | -1.9 | 69 |
| COC(=N)C[N+](=O)[O-] | COC(=N)C=[N+]([O-])O | 30.5 | 32.1 | <1 |